**Geometry (computed, gas phase, Å, at the energy minimum)**

26
C8H12N6
H 3.024 0.836 1.835
C -2.400 0.090 0.691
H 4.211 1.228 -0.895
N 2.379 0.572 -0.174
C 0.368 2.096 -0.412
H 3.258 2.507 -0.114
H 3.943 -0.331 0.858
H -3.464 -3.760 -1.623
C -3.052 -3.018 -0.966
C 1.043 0.950 -0.075
H -2.457 0.005 1.776
N -0.991 1.928 -0.206
H 2.343 -0.756 1.453
C -3.387 -1.694 -0.820
N -1.752 -2.230 0.571
N 0.080 0.075 0.371
H -4.110 -1.060 -1.299
H 0.188 -0.901 0.597
C 3.205 1.616 -0.754
N -2.047 -3.309 -0.102
H -3.219 0.711 0.341
H 0.768 3.014 -0.802
C -1.120 0.715 0.259
N -2.561 -1.248 0.146
C 2.949 0.058 1.065
H 2.801 1.903 -1.722
SMILES: CN(C)c1cnc(Cn2ccnn2)[nH]1

30
C10H17NO2
C 0.582 -1.709 0.901
C 1.016 -2.777 1.901
O -1.576 0.592 -2.413
H -1.344 0.340 0.194
H -0.814 -0.898 2.318
C 1.791 -1.255 0.087
C -0.429 2.845 -0.159
C 0.006 -0.521 1.700
H 2.222 -2.100 -0.451
H 0.776 -0.137 2.374
H -1.374 -2.572 0.519
H 0.165 -3.133 2.484
C 0.023 1.812 0.784
H -0.762 -1.589 -0.818
H 0.034 3.269 -2.804
C -0.476 -2.292 -0.035
H 1.762 -2.385 2.594
H -0.090 -3.189 -0.520
H 0.051 1.871 -3.826
C -1.207 1.737 -2.236
N -0.370 2.392 -3.079
H 2.564 -0.837 0.736
H 1.514 -0.496 -0.644
H 1.451 -3.632 1.383
H -2.024 3.527 -1.367
O 0.195 3.882 -0.306
H 0.877 2.087 1.391
C -1.640 2.565 -1.035
C -0.509 0.584 0.842
H -2.416 2.015 -0.514
SMILES: CC(C)(C)C/C=C/C(=O)CC(N)=O